Calculated tautomeric equilibria (gas phase, 298.15 K, ±0.2 to 0.5 kcal/mol):

tautomer A: tautomer B, ΔH (A to B) (kcal/mol), ΔG (A to B) (kcal/mol)
- Oc1cccc(NCS)c1: O=C1C=CCC(=NCS)C1, 19.4, 18.6
- Oc1cccc(NCS)c1: OC1=CC(=NCS)C=CC1, 21.0, 20.5
- Oc1cccc(NCS)c1: OC1=CC(=NCS)CC=C1, 22.9, 22.5
- Oc1cccc(NCS)c1: OC1=CC=CC(=NCS)C1, 23.3, 22.8
- C=C(O)C[SiH3]: CC(O)=C[SiH3], -3.5, -3.4
- C=C(O)C[SiH3]: CC(=O)C[SiH3], -12.5, -13.0
- CCC(C)OC(C)=O: C=C(O)OC(C)CC, 26.4, 27.1
- O=NCCS: ON=CCS, -15.9, -15.5
- O=C(O)CC1C=CC1: OC(O)=CC1C=CC1, 24.8, 25.0
- CC(=O)C1CC(C(C)C)OC1=O: C=C(O)C1CC(C(C)C)OC1=O, 10.8, 11.7
- CC(=O)C1CC(C(C)C)OC1=O: C=C(O)C1=C(O)OC(C(C)C)C1, 28.3, 28.8
- CC(=O)C1CC(C(C)C)OC1=O: CC(O)=C1CC(C(C)C)OC1=O, 0.5, 1.1
- CC(=O)C1CC(C(C)C)OC1=O: CC(=O)C1=C(O)OC(C(C)C)C1, 8.7, 8.8